## Conformers (calculated, isolated molecules, atoms numbered as in the SMILES, hydrogens last, ±0.004 eV)

### CC(C)(C)c1cccc(/C=C\CS)c1

conformer: shape | energy above the lowest (eV)
1: C1-C2-C5-C6 -115°; C8-C9-C10-C11 -142°; C10-C11-C12-S13 -103°; C11-C12-S13-H31 -170° | 0.000
2: C1-C2-C5-C6 178°; C8-C9-C10-C11 139°; C10-C11-C12-S13 103°; C11-C12-S13-H31 55° | 0.021
3: C1-C2-C5-C6 -2°; C8-C9-C10-C11 -39°; C10-C11-C12-S13 110°; C11-C12-S13-H31 -49° | 0.025
4: C1-C2-C5-C6 -3°; C8-C9-C10-C11 138°; C10-C11-C12-S13 -126°; C11-C12-S13-H31 60° | 0.027
5: C1-C2-C5-C6 179°; C8-C9-C10-C11 -48°; C10-C11-C12-S13 -119°; C11-C12-S13-H31 60° | 0.040

### CC(C)C/C=C/c1cccc(-c2ccccc2)c1

1: C1-C2-C4-C5 -62°; C2-C4-C5-C6 118°; C5-C6-C7-C8 -170°; C10-C11-C12-C13 -39° | 0.000
2: C1-C2-C4-C5 174°; C2-C4-C5-C6 121°; C5-C6-C7-C8 8°; C10-C11-C12-C13 142° | 0.001
3: C1-C2-C4-C5 -65°; C2-C4-C5-C6 115°; C5-C6-C7-C8 159°; C10-C11-C12-C13 38° | 0.002
4: C1-C2-C4-C5 62°; C2-C4-C5-C6 110°; C5-C6-C7-C8 169°; C10-C11-C12-C13 -39° | 0.019
5: C1-C2-C4-C5 60°; C2-C4-C5-C6 107°; C5-C6-C7-C8 -16°; C10-C11-C12-C13 40° | 0.023

### CC(C)C/C=C\c1cccc(-c2ccccc2)c1

1: C1-C2-C4-C5 -62°; C2-C4-C5-C6 135°; C5-C6-C7-C8 -141°; C10-C11-C12-C13 143° | 0.000
2: C1-C2-C4-C5 -65°; C2-C4-C5-C6 124°; C5-C6-C7-C8 137°; C10-C11-C12-C13 143° | 0.009
3: C1-C2-C4-C5 -66°; C2-C4-C5-C6 124°; C5-C6-C7-C8 -137°; C10-C11-C12-C13 39° | 0.011
4: C1-C2-C4-C5 -175°; C2-C4-C5-C6 -135°; C5-C6-C7-C8 -40°; C10-C11-C12-C13 38° | 0.014
5: C1-C2-C4-C5 -64°; C2-C4-C5-C6 122°; C5-C6-C7-C8 50°; C10-C11-C12-C13 38° | 0.017

### CC(C)C/C=C/c1cccc(Br)c1

1: C1-C2-C4-C5 174°; C2-C4-C5-C6 119°; C5-C6-C7-C8 -167° | 0.000
2: C1-C2-C4-C5 173°; C2-C4-C5-C6 119°; C5-C6-C7-C8 -5° | 0.002
3: C1-C2-C4-C5 62°; C2-C4-C5-C6 113°; C5-C6-C7-C8 -170° | 0.028
4: C1-C2-C4-C5 -64°; C2-C4-C5-C6 113°; C5-C6-C7-C8 9° | 0.031
5: C1-C2-C4-C5 70°; C2-C4-C5-C6 10°; C5-C6-C7-C8 -165° | 0.060